Geometry (computed, isolated molecules, Å, at the energy minimum)

43
C18H22N2O
H 0.6095 1.4711 -0.1143
C 3.4623 -0.0079 3.3304
N 1.1218 -0.0195 2.7899
H -0.1815 -2.1729 -0.5103
N -0.8974 -1.2996 -5.7592
H -1.0543 1.6259 2.4351
C -0.2076 -0.0068 -2.4797
C 0.2143 1.0111 0.7948
C 2.1381 -0.3385 3.5927
H -0.0297 2.9061 1.8001
H -1.1486 -1.9814 -2.6912
H 1.1987 -2.7816 -2.4402
H -3.5633 -1.1644 1.2941
C -1.7702 -0.0612 -0.4994
C -0.6427 2.0498 1.5198
C 1.0324 -1.7504 -2.7439
H -2.2459 0.6841 -2.4667
H -2.1204 -1.0743 -0.7436
H 1.7943 -0.0763 -1.4598
H 2.8700 1.5900 0.4139
H 1.2239 -1.5414 0.3172
C -0.6917 -1.3472 -4.6211
C 3.7429 0.6995 2.1701
H -0.8645 -0.7452 1.3472
C -3.4986 -0.0837 1.4215
H -2.8134 0.1027 2.2480
C 0.3828 -1.2557 -0.3167
C -2.9821 0.5735 0.1651
H -1.4559 2.4143 0.8961
C 2.6932 1.0381 1.3273
C -1.3901 0.6519 -1.7905
H 4.7575 0.9814 1.9257
H 1.8787 -0.8862 4.4898
C 0.9073 -0.6840 -1.6330
H 4.2428 -0.2970 4.0184
H 1.7587 -1.4684 -3.5031
H 0.2478 0.6805 -3.1932
O -3.5411 1.5345 -0.3181
C 1.3960 0.6585 1.6681
H -4.4744 0.3254 1.6647
C -0.5438 -0.2764 0.4149
C -0.4006 -1.3716 -3.1973
H -1.1552 1.6933 -1.5636

Structure: CC(=O)[C@H]1C[C@H]2[C@@H](C[C@H]1[C@@H](C)c1ccccn1)C[C@@H]2C#N